## Bond strengths (calculated, gas phase, 298.15 K, ±0.6 kcal/mol)

### COP(=O)(C=CCCc1ccccc1)OC

bond	radicals formed	bond dissociation enthalpy (kcal/mol)
C-O	methyl radical, [CH3] + COP([O])(=O)C=CCCc1ccccc1	91.3
O-P	methoxy radical, C[O] + CO[P](=O)C=CCCc1ccccc1	110.3
C-P	CO[P](=O)OC + [CH]=CCCc1ccccc1	104.4
C-C	[CH]=CP(=O)(OC)OC + [CH2]Cc1ccccc1	103.3
C-C	[CH2]C=CP(=O)(OC)OC + benzyl radical, [CH2]c1ccccc1	64.4
C-C	[CH2]CC=CP(=O)(OC)OC + phenyl radical, [c]1ccccc1	104.5
C-H	[CH2]OP(=O)(C=CCCc1ccccc1)OC + hydrogen atom, [H]	99.4
C-H	COP(=O)([C]=CCCc1ccccc1)OC + hydrogen atom, [H]	108.6
C-H	COP(=O)(C=[C]CCc1ccccc1)OC + hydrogen atom, [H]	106.6
C-H	COP(=O)(C=C[CH]Cc1ccccc1)OC + hydrogen atom, [H]	85.9
C-H	COP(=O)(C=CC[CH]c1ccccc1)OC + hydrogen atom, [H]	88.9
C-H	COP(=O)(C=CCCc1[c]cccc1)OC + hydrogen atom, [H]	112.3
C-H	COP(=O)(C=CCCc1c[c]ccc1)OC + hydrogen atom, [H]	112.6
C-H	COP(=O)(C=CCCc1cc[c]cc1)OC + hydrogen atom, [H]	113.0

### COP(=O)(C=CCS)OC

bond	radicals formed	bond dissociation enthalpy (kcal/mol)
C-O	methyl radical, [CH3] + COP([O])(=O)C=CCS	90.0
O-P	methoxy radical, C[O] + CO[P](=O)C=CCS	109.4
C-P	CO[P](=O)OC + [CH]=CCS	102.7
C-C	[CH]=CP(=O)(OC)OC + [CH2]S	95.1
C-S	[CH2]C=CP(=O)(OC)OC + sulfanyl radical, [SH]	60.0
C-H	[CH2]OP(=O)(C=CCS)OC + hydrogen atom, [H]	99.9
C-H	COP(=O)([C]=CCS)OC + hydrogen atom, [H]	108.3
C-H	COP(=O)(C=[C]CS)OC + hydrogen atom, [H]	106.7
C-H	COP(=O)(C=C[CH]S)OC + hydrogen atom, [H]	80.9
S-H	COP(=O)(C=CC[S])OC + hydrogen atom, [H]	87.6

### COP(=O)(C=CCSC)OC

bond	radicals formed	bond dissociation enthalpy (kcal/mol)
C-O	methyl radical, [CH3] + COP([O])(=O)C=CCSC	90.2
O-P	methoxy radical, C[O] + CO[P](=O)C=CCSC	109.3
C-P	CO[P](=O)OC + [CH]=CCSC	102.9
C-C	[CH]=CP(=O)(OC)OC + [CH2]SC	94.5
C-S	[CH2]C=CP(=O)(OC)OC + C[S]	59.2
C-S	COP(=O)(C=CC[S])OC + methyl radical, [CH3]	75.0
C-H	[CH2]OP(=O)(C=CCSC)OC + hydrogen atom, [H]	100.0
C-H	COP(=O)([C]=CCSC)OC + hydrogen atom, [H]	107.5
C-H	COP(=O)(C=[C]CSC)OC + hydrogen atom, [H]	106.8
C-H	COP(=O)(C=C[CH]SC)OC + hydrogen atom, [H]	80.7
C-H	[CH2]SCC=CP(=O)(OC)OC + hydrogen atom, [H]	94.1

### COP(=O)(OC)OC=CCC(F)(F)F

bond	radicals formed	bond dissociation enthalpy (kcal/mol)
C-O	methyl radical, [CH3] + COP([O])(=O)OC=CCC(F)(F)F	93.1
O-P	methoxy radical, C[O] + CO[P](=O)OC=CCC(F)(F)F	113.1
O-P	CO[P](=O)OC + [O]C=CCC(F)(F)F	88.5
C-O	COP([O])(=O)OC + [CH]=CCC(F)(F)F	104.8
C-C	[CH]=COP(=O)(OC)OC + [CH2]C(F)(F)F	107.4
C-C	[CH2]C=COP(=O)(OC)OC + F[C](F)F	86.2
C-F	COP(=O)(OC)OC=CC[C](F)F + fluorine atom, [F]	127.9
C-H	[CH2]OP(=O)(OC)OC=CCC(F)(F)F + hydrogen atom, [H]	100.3
C-H	COP(=O)(OC)O[C]=CCC(F)(F)F + hydrogen atom, [H]	112.7
C-H	COP(=O)(OC)OC=[C]CC(F)(F)F + hydrogen atom, [H]	114.0
C-H	COP(=O)(OC)OC=C[CH]C(F)(F)F + hydrogen atom, [H]	90.4